Reaction energies (calculated, gas phase, 298.15 K, from a machine-learned potential, ±3 kJ/mol)

reaction: type; heat of reaction (kJ/mol)
- NCc1oc(N)cc1[N+](=O)[O-] + O[N+](=O)[O-] -> NCc1oc(N)c([N+](=O)[O-])c1[N+](=O)[O-] + O: nitration of the aromatic ring with nitric acid; -104
- CC(=O)NCNC(=O)OCS + ClCl -> CC(=O)NC(Cl)NC(=O)OCS + Cl: chlorination of a saturated carbon; -107
- COCC=CC=Cc1ccncc1 + ClCl -> ClCOCC=CC=Cc1ccncc1 + Cl: chlorination of a saturated carbon; -134
- CN(C)c1cnc(C#N)cn1 + O[N+](=O)[O-] -> CN(C)c1ncc(C#N)nc1[N+](=O)[O-] + O: nitration of the aromatic ring with nitric acid; -92
- C=CCC1CCC(C(=O)OC)C1=O + O -> C=CCC1CCC(C(=O)OC)C1(O)O: hydration of the carbonyl group; -28
- Nc1ccc(C2CCC=C2C(F)F)cc1 + O -> Nc1ccc(C2CCCC2(O)C(F)F)cc1: addition of water to the C=C bond; -47